Computed molecules in contact (isolated molecules, best geometry found, against the relaxed molecules far apart, ±0.1 kcal/mol):

pair	interaction energy (kcal/mol)	closest contact
C1=N[C@@H]1[C@@H]1CO1 with CBr (bromomethane)	-3.5	O···H 2.29 Å
Clc1ccno1 with CS (methanethiol)	-3.7	N···H 2.59 Å
C#CCSC with COC (dimethyl ether)	-4.3	H···O 2.34 Å
CSSCO with Cl (hydrogen chloride)	-5.9	O···H 1.87 Å
C=CNC(C)=O with N#Cc1ccccc1 (benzonitrile)	-7.3	O···H 2.46 Å
COCCCl with NC=O (formamide)	-7.9	O···H 1.96 Å
OC[C@@H]([SiH3])Cl with CNC(C)=O (N-methylacetamide)	-8.1	H···O 1.77 Å
CN(C)N1CC1 with Oc1ccccc1 (phenol)	-11.0	N···H 1.82 Å

16
C1=N[C@@H]1[C@@H]1CO1 and CBr, interaction energy -3.5 kcal/mol
C 1.808 0.294 -0.728
N 2.734 -0.476 -0.376
C 1.763 0.064 0.701
C 0.812 -0.895 1.319
C -0.146 -1.648 0.517
O -0.581 -0.527 1.296
H 1.407 0.748 -1.620
H 2.196 0.797 1.370
H 1.118 -1.315 2.270
H -0.492 -2.610 0.870
H -0.179 -1.492 -0.555
C -2.154 1.494 -0.847
Br -1.483 0.680 -2.478
H -1.951 2.555 -0.912
H -1.635 1.030 -0.017
H -3.219 1.301 -0.810

14
Clc1ccno1 and CS, interaction energy -3.7 kcal/mol
Cl -1.141 2.295 0.722
C -0.490 1.408 -0.561
C -1.033 0.953 -1.714
C 0.055 0.276 -2.315
N 1.144 0.327 -1.590
O 0.798 1.065 -0.453
H -2.041 1.073 -2.060
H 0.087 -0.254 -3.253
C 0.482 -1.032 2.337
S -0.320 -1.910 0.972
H 1.489 -1.402 2.497
H -0.114 -1.236 3.223
H 0.500 0.039 2.158
H 0.585 -1.603 0.036

20
C#CCSC and COC, interaction energy -4.3 kcal/mol
C -2.141 3.014 -1.033
C -1.952 1.824 -1.032
C -1.705 0.388 -0.991
S -2.301 -0.388 0.537
C -1.264 0.496 1.713
H -2.318 4.061 -1.047
H -2.235 -0.110 -1.801
H -0.640 0.179 -1.093
H -1.487 1.560 1.687
H -1.502 0.103 2.699
H -0.212 0.326 1.491
C 1.176 -2.022 0.281
O 1.349 -0.723 -0.244
C 2.701 -0.465 -0.544
H 0.115 -2.153 0.475
H 1.514 -2.780 -0.433
H 1.738 -2.145 1.212
H 2.758 0.538 -0.956
H 3.083 -1.180 -1.279
H 3.322 -0.522 0.356